# Electron affinities of radicals, calculated (gas phase, 298.15 K, ±3 kJ/mol)

| radical | anion | electron affinity (kJ/mol) |
| --- | --- | --- |
| [CH2]C(=O)Nc1cccc(C=CN(C)C)c1 | [CH2-]C(=O)Nc1cccc(C=CN(C)C)c1 | 181 |
| [CH2]C(=O)Nc1cccc(C=CCF)c1 | [CH2-]C(=O)Nc1cccc(C=CCF)c1 | 201 |
| [CH2]C(=O)NC=Cc1cccc(N(C)C)c1 | [CH2-]C(=O)NC=Cc1cccc(N(C)C)c1 | 202 |
| [CH2]C(=O)Nc1cccc(C=C[N+](=O)[O-])c1 | [CH2-]C(=O)Nc1cccc(C=C[N+](=O)[O-])c1 | 225 |
| CC(=O)[N]C=Cc1cccc(N(C)C)c1 | CC(=O)[N-]C=Cc1cccc(N(C)C)c1 | 233 |
| CC(=O)[N]c1cccc(C=CN(C)C)c1 | CC(=O)[N-]c1cccc(C=CN(C)C)c1 | 249 |
| CC(=O)[N]c1cccc(C=CCF)c1 | CC(=O)[N-]c1cccc(C=CCF)c1 | 276 |
| CC(=O)[N]c1cccc(C=C[N+](=O)[O-])c1 | CC(=O)[N-]c1cccc(C=C[N+](=O)[O-])c1 | 310 |